## Tautomers (calculated, gas phase, 298.15 K, machine-learned potential, ±0.5 kcal/mol)

tautomer A: tautomer B, ΔH (A to B) (kcal/mol), ΔG (A to B) (kcal/mol)
- C=C(O)OC(C)(C)CC(C)(C)C: CC(=O)OC(C)(C)CC(C)(C)C, -28.5, -29.1
- C=C(O)OC(C)(C)CC(C)C: CC(=O)OC(C)(C)CC(C)C, -28.4, -28.9